# Tautomers, computed (isolated molecules, 298.15 K, ±0.6 kcal/mol)

| tautomer A | tautomer B | ΔH (A to B) (kcal/mol) | ΔG (A to B) (kcal/mol) |
| --- | --- | --- | --- |
| CC(C)(C)c1c[nH]c(C(=O)CNO)n1 | CC(C)(C)C1=NC(C(=O)CNO)N=C1 | 21.7 | 21.4 |
| CC(C)(C)c1c[nH]c(C(=O)CNO)n1 | CC(C)(C)C1=CNC(C(=O)CN=O)N1 | 44.5 | 43.7 |
| CC(C)(C)c1c[nH]c(C(=O)CNO)n1 | CC(C)(C)C1=CNC(=C(O)C=NO)N1 | 23.3 | 21.7 |
| CC(C)(C)c1c[nH]c(C(=O)CNO)n1 | CC(C)(C)c1c[nH]c(C(O)=CNO)n1 | 9.3 | 8.5 |